# Calculated conformers (gas phase, atoms numbered as in the SMILES, hydrogens last, from a machine-learned potential, ±0.1 kcal/mol)

## C=Cc1ncnc(O)c1/C(=N\O)C(C)=O

conformer	shape	energy above the lowest (kcal/mol)
1	C1-C2-C3-N4 -1°; N6-C7-O8-H20 -2°; C7-C9-C10-N11 112°; C10-N11-O12-H21 -179°; C9-C10-C13-C14 173°	0.00
2	C1-C2-C3-N4 -140°; N6-C7-O8-H20 0°; C7-C9-C10-N11 71°; C10-N11-O12-H21 -178°; C9-C10-C13-C14 -177°	1.87

## C=Cc1ncnc(OC)c1CC

conformer	shape	energy above the lowest (kcal/mol)
1	C1-C2-C3-N4 -3°; N6-C7-O8-C9 1°; C7-C10-C11-C12 -89°	0.00
2	C1-C2-C3-N4 146°; N6-C7-O8-C9 0°; C7-C10-C11-C12 -79°	2.24
3	C1-C2-C3-N4 -132°; N6-C7-O8-C9 1°; C7-C10-C11-C12 -73°	3.53

## C=Cc1ncncc1/N=N/[C@H]1CC[C@H]1NCc1ccc(SC)cc1

conformer	shape	energy above the lowest (kcal/mol)
1	C1-C2-C3-N4 6°; C7-C8-N9-N10 -19°; N9-N10-C11-C12 125°; C13-C14-N15-C16 -174°; C14-N15-C16-C17 -65°	0.00
2	C1-C2-C3-N4 -5°; C7-C8-N9-N10 24°; N9-N10-C11-C12 145°; C13-C14-N15-C16 175°; C14-N15-C16-C17 -168°	2.77
3	C1-C2-C3-N4 1°; C7-C8-N9-N10 -25°; N9-N10-C11-C12 138°; C13-C14-N15-C16 173°; C14-N15-C16-C17 68°	3.64
4	C1-C2-C3-N4 -5°; C7-C8-N9-N10 30°; N9-N10-C11-C12 145°; C13-C14-N15-C16 173°; C14-N15-C16-C17 68°	4.19
5	C1-C2-C3-N4 2°; C7-C8-N9-N10 -27°; N9-N10-C11-C12 136°; C13-C14-N15-C16 173°; C14-N15-C16-C17 70°	4.61

## C=Cc1ncncc1/N=N/[C@H]1CC[C@@H]1NCc1ccc(SC)cc1

conformer	shape	energy above the lowest (kcal/mol)
1	C1-C2-C3-N4 2°; C7-C8-N9-N10 -31°; N9-N10-C11-C12 148°; C13-C14-N15-C16 95°; C14-N15-C16-C17 69°	0.00
2	C1-C2-C3-N4 -1°; C7-C8-N9-N10 25°; N9-N10-C11-C12 138°; C13-C14-N15-C16 84°; C14-N15-C16-C17 -55°	0.61
3	C1-C2-C3-N4 1°; C7-C8-N9-N10 -15°; N9-N10-C11-C12 141°; C13-C14-N15-C16 80°; C14-N15-C16-C17 -57°	0.71
4	C1-C2-C3-N4 -2°; C7-C8-N9-N10 30°; N9-N10-C11-C12 149°; C13-C14-N15-C16 74°; C14-N15-C16-C17 179°	0.91
5	C1-C2-C3-N4 -2°; C7-C8-N9-N10 26°; N9-N10-C11-C12 132°; C13-C14-N15-C16 74°; C14-N15-C16-C17 180°	1.27

## C=Cc1ncnn1C#N

conformer	shape	energy above the lowest (kcal/mol)
1	C1-C2-C3-N4 1°	0.00
2	C1-C2-C3-N4 -180°	0.89

## C=Cc1ncnn1C=C

conformer	shape	energy above the lowest (kcal/mol)
1	C1-C2-C3-N4 1°; N6-N7-C8-C9 1°	0.00
2	C1-C2-C3-N4 16°; N6-N7-C8-C9 -145°	1.60